**Conformers of C1CC[C@@H]2CCC[C@@]2(Nc2nn[nH]n2)CC1, calculated (gas phase, atoms numbered as in the SMILES, hydrogens last, from a machine-learned potential, ±0.4 kJ/mol)**

conformer: shape | energy above the lowest (kJ/mol)
1: C7-C8-N9-C10 76°; C8-N9-C10-N11 159° | 0.0
2: C7-C8-N9-C10 74°; C8-N9-C10-N11 157° | 0.6
3: C7-C8-N9-C10 76°; C8-N9-C10-N11 -28° | 2.5
4: C7-C8-N9-C10 51°; C8-N9-C10-N11 29° | 3.8
5: C7-C8-N9-C10 72°; C8-N9-C10-N11 161° | 5.2